**Calculated geometry (isolated molecules, Å, at the energy minimum)**

C=C[C@H]1C(=O)NC(=O)[C@H]1[SiH3], C6H9NO2Si

Rotational constants (GHz): 1.421, 1.097, 0.690

19
C6H9NO2Si
C -2.68 0.80 -0.45
H 0.39 1.36 -2.42
H -1.41 -0.67 -1.23
C -0.53 0.15 0.62
H 1.12 1.60 0.47
H 1.09 -0.93 -2.12
H -0.88 0.83 1.40
O -1.15 -1.98 1.67
H -3.42 0.70 -1.23
C -0.31 -1.20 1.32
C -1.58 0.06 -0.44
C 0.89 0.57 0.18
H -2.88 1.52 0.34
H 2.69 0.86 -1.86
N 1.05 -1.35 1.49
C 1.83 -0.35 0.93
Si 1.29 0.46 -1.67
H 1.45 -2.14 1.98
O 3.03 -0.28 1.01

C=C[C@H]1C(=O)NC(=O)[C@@H]1[SiH3], C6H9NO2Si

Rotational constants (GHz): 1.323, 1.090, 0.705

19
C6H9NO2Si
H -2.36 0.42 1.48
H 0.53 -1.36 0.06
N 1.48 1.22 1.21
O -0.43 2.17 2.07
C -2.06 -1.46 0.60
C -0.55 0.52 0.26
H 2.15 1.73 1.77
H 1.76 -1.29 -2.64
H -0.92 1.23 -0.49
C 0.59 -0.33 -0.30
H -2.95 -1.89 1.04
C -1.74 -0.19 0.84
H 0.94 0.99 -2.66
H -1.48 -2.10 -0.05
O 2.99 -0.08 0.07
C 1.86 0.24 0.30
C 0.12 1.41 1.31
H -0.62 -0.85 -2.69
Si 0.69 -0.38 -2.18

C=CCc1ccc(C(C)C)[nH]1, C10H15N

Rotational constants (GHz): 2.063, 0.627, 0.507

26
C10H15N
N -0.13 0.15 0.48
H 1.39 -3.81 -1.39
H -1.54 1.89 2.33
H 2.96 -1.85 -1.27
H -3.21 0.41 -0.50
H 0.43 3.07 3.00
C -0.23 -0.99 -0.29
H 2.43 -0.30 -0.61
C -1.31 0.84 0.48
H 0.21 -2.85 -2.28
C -1.51 -1.02 -0.78
H -1.91 -1.79 -1.42
H -2.41 2.57 0.96
H -0.20 3.40 0.01
C -1.47 2.10 1.26
H 1.80 -0.85 -2.16
C 0.54 3.42 1.98
C 0.94 -1.90 -0.48
C 0.54 -3.14 -1.28
C -2.19 0.13 -0.30
H 1.29 -2.23 0.50
H 1.36 4.09 1.76
H -0.27 -3.68 -0.79
H 0.71 0.47 0.93
C -0.33 3.04 1.03
C 2.10 -1.18 -1.17